Calculated conformers (isolated molecules, atoms numbered as in the SMILES, hydrogens last, from a machine-learned potential, ±0.1 kcal/mol):

**CCOc1csc(/N=N/c2csc(N)n2)c1NN**

conformer	shape	energy above the lowest (kcal/mol)
1	C1-C2-O3-C4 180°; C2-O3-C4-C5 -2°; S6-C7-N8-N9 0°; N8-N9-C10-C11 -179°; S12-C13-N14-H26 -32°	0.00
2	C1-C2-O3-C4 180°; C2-O3-C4-C5 1°; S6-C7-N8-N9 -3°; N8-N9-C10-C11 180°; S12-C13-N14-H26 167°	2.07
3	C1-C2-O3-C4 76°; C2-O3-C4-C5 -98°; S6-C7-N8-N9 0°; N8-N9-C10-C11 -180°; S12-C13-N14-H26 -33°	2.84
4	C1-C2-O3-C4 -175°; C2-O3-C4-C5 -109°; S6-C7-N8-N9 2°; N8-N9-C10-C11 178°; S12-C13-N14-H26 166°	4.19
5	C1-C2-O3-C4 -177°; C2-O3-C4-C5 -105°; S6-C7-N8-N9 175°; N8-N9-C10-C11 0°; S12-C13-N14-H26 -35°; hydrogen bond N17-H···N9 2.03 Å	5.51

**COc1cccc(/C=C\SC)c1**

conformer	shape	energy above the lowest (kcal/mol)
1	C1-O2-C3-C4 178°; C6-C7-C8-C9 -160°; C8-C9-S10-C11 169°	0.00
2	C1-O2-C3-C4 180°; C6-C7-C8-C9 -24°; C8-C9-S10-C11 -166°	0.68
3	C1-O2-C3-C4 0°; C6-C7-C8-C9 -19°; C8-C9-S10-C11 -167°	0.73

**C=C(CO/C=C\C(C)C)[N+](=O)[O-]**

conformer	shape	energy above the lowest (kcal/mol)
1	C1-C2-C3-O4 0°; C2-C3-O4-C5 176°; C3-O4-C5-C6 164°; C5-C6-C7-C8 -128°; C1-C2-N10-O11 -179°	0.00
2	C1-C2-C3-O4 -95°; C2-C3-O4-C5 -80°; C3-O4-C5-C6 142°; C5-C6-C7-C8 120°; C1-C2-N10-O11 19°	1.58
3	C1-C2-C3-O4 -111°; C2-C3-O4-C5 -173°; C3-O4-C5-C6 158°; C5-C6-C7-C8 121°; C1-C2-N10-O11 15°	1.59
4	C1-C2-C3-O4 -1°; C2-C3-O4-C5 -82°; C3-O4-C5-C6 161°; C5-C6-C7-C8 -117°; C1-C2-N10-O11 180°	1.86
5	C1-C2-C3-O4 0°; C2-C3-O4-C5 175°; C3-O4-C5-C6 169°; C5-C6-C7-C8 14°; C1-C2-N10-O11 180°	2.06

**CO[C@H](Cl)CCS(C)(=O)=O**

conformer	shape	energy above the lowest (kcal/mol)
1	C1-O2-C3-Cl4 -76°; O2-C3-C5-C6 -56°; C3-C5-C6-S7 -66°; C5-C6-S7-C8 -172°	0.00
2	C1-O2-C3-Cl4 -69°; O2-C3-C5-C6 56°; C3-C5-C6-S7 -178°; C5-C6-S7-C8 180°	0.33
3	C1-O2-C3-Cl4 -74°; O2-C3-C5-C6 -58°; C3-C5-C6-S7 -72°; C5-C6-S7-C8 -67°	0.55
4	C1-O2-C3-Cl4 -69°; O2-C3-C5-C6 53°; C3-C5-C6-S7 177°; C5-C6-S7-C8 -74°	0.79
5	C1-O2-C3-Cl4 -69°; O2-C3-C5-C6 -61°; C3-C5-C6-S7 -174°; C5-C6-S7-C8 -68°	1.14

**CC(=O)NC(=N)COC(F)(F)F**

conformer	shape	energy above the lowest (kcal/mol)
1	C1-C2-N4-C5 178°; C2-N4-C5-N6 -180°; N4-C5-C7-O8 -179°; C5-C7-O8-C9 -112°; C7-O8-C9-F10 -63°; hydrogen bond N6-H···O8 2.21 Å	0.00
2	C1-C2-N4-C5 177°; C2-N4-C5-N6 179°; N4-C5-C7-O8 180°; C5-C7-O8-C9 106°; C7-O8-C9-F10 -57°; hydrogen bond N6-H···O8 2.23 Å	0.03
3	C1-C2-N4-C5 179°; C2-N4-C5-N6 1°; N4-C5-C7-O8 30°; C5-C7-O8-C9 89°; C7-O8-C9-F10 -177°; hydrogen bond N6-H···O3 2.05 Å	0.70
4	C1-C2-N4-C5 -179°; C2-N4-C5-N6 0°; N4-C5-C7-O8 0°; C5-C7-O8-C9 180°; C7-O8-C9-F10 180°; hydrogen bond N6-H···O3 2.04 Å	0.82
5	C1-C2-N4-C5 0°; C2-N4-C5-N6 0°; N4-C5-C7-O8 -180°; C5-C7-O8-C9 -180°; C7-O8-C9-F10 180°; hydrogen bond N6-H···O8 2.17 Å	3.13

**CSCC(=O)/C=C(/O)CCl**

conformer	shape	energy above the lowest (kcal/mol)
1	C1-S2-C3-C4 66°; S2-C3-C4-O5 -101°; C3-C4-C6-C7 177°; C6-C7-O8-H17 177°; C6-C7-C9-Cl10 -173°	0.00
2	C1-S2-C3-C4 -64°; S2-C3-C4-O5 103°; C3-C4-C6-C7 -178°; C6-C7-O8-H17 -179°; C6-C7-C9-Cl10 177°	0.01